Bonds broken and formed, calculated (isolated molecules, 298.15 K, bond dissociation enthalpies in kcal/mol, machine-learned potential, ±0.5 kcal/mol):

CC(C)(CCl)C(N)=O + [H][H] -> C + CC(CCl)C(N)=O: ΔH -11.0 kcal/mol
  broken: C-C in CC(C)(CCl)C(N)=O 81.8, H-H in [H][H] 104.1
  formed: C-H in C 104.7, C-H in CC(CCl)C(N)=O 92.2

CC(C)(CCl)C1CC1 + S -> SC1CC1 + CC(C)CCl: ΔH 5.5 kcal/mol
  broken: C-C in CC(C)(CCl)C1CC1 93.0, S-H in S 90.9
  formed: C-S in SC1CC1 83.5, C-H in CC(C)CCl 94.9